# Reaction enthalpies from bond strengths, computed (isolated molecules, 298.15 K, bond dissociation enthalpies in kJ/mol, from a machine-learned potential, ±2 kJ/mol)

N#Cc1ccc(CP)cc1 + CCl → Cc1ccc(C#N)cc1 + PCCl: ΔH 3.0 kJ/mol
  broken: C-C in N#Cc1ccc(CP)cc1 418.3, C-Cl in CCl 349.7
  formed: C-C in Cc1ccc(C#N)cc1 435.8, C-Cl in PCCl 329.2

N#Cc1ccc(CPC(=O)O)cc1 + CCl → CPC(=O)O + N#Cc1ccc(CCl)cc1: ΔH 3.3 kJ/mol
  broken: P-C in N#Cc1ccc(CPC(=O)O)cc1 262.3, C-Cl in CCl 349.7
  formed: P-C in CPC(=O)O 315.4, C-Cl in N#Cc1ccc(CCl)cc1 293.3